A relaxed molecule, calculated positions (Å). Atoms in the order of the SMILES, hydrogens last

Positions:
F1 -2.601 0.350 0.350
C2 -1.480 -0.028 -0.255
C3 -0.285 0.167 0.301
C4 0.895 -0.273 -0.413
N5 2.134 -0.186 -0.092
Cl6 2.435 0.580 1.433
H7 -1.657 -0.493 -1.215
H8 -0.196 0.642 1.265
H9 0.752 -0.759 -1.375

Bonds of each atom but hydrogen, with their lengths:
F1: C2 1.329
C2: F1 1.329, C3 1.332, H7 1.081
C3: C2 1.332, C4 1.448, H8 1.078
C4: C3 1.448, N5 1.283, H9 1.087
N5: C4 1.283, Cl6 1.733
Cl6: N5 1.733

Double bonds: C2=C3, C4=N5

SMILES: F/C=C/C=N\Cl